Computed bond strengths of CC(=O)OC1CCCC1N (isolated molecules, 298.15 K, ±2 kJ/mol):

bond	radicals formed	bond dissociation enthalpy (kJ/mol)
C-C	[CH3] + NC1CCCC1O[C]=O	395
C-O	C[C]=O + NC1CCCC1[O]	416
C-O	CC([O])=O + NC1[CH]CCC1	376
C-N	CC(=O)OC1[CH]CCC1 + [NH2]	361
C-H	[CH2]C(=O)OC1CCCC1N + [H]	415
C-H	CC(=O)O[C]1CCCC1N + [H]	414
C-H	CC(=O)OC1[CH]CCC1N + [H]	412
C-H	CC(=O)OC1C[CH]CC1N + [H]	409
C-H	CC(=O)OC1CC[CH]C1N + [H]	411
C-H	CC(=O)OC1CCC[C]1N + [H]	370
N-H	CC(=O)OC1CCCC1[NH] + [H]	422